# Isomers of C6H9O2P (computed, gas phase, 298.15 K, from a machine-learned potential, ±0.4 kcal/mol)

{"isomer": "CP(C)(=O)c1ccco1", "enthalpy_above_the_lowest_of_these_kcal_per_mol": 0.0}
{"isomer": "CO[P@H]Cc1ccco1", "enthalpy_above_the_lowest_of_these_kcal_per_mol": 37.8}